# Bonds broken and formed (calculated, isolated molecules, 298.15 K, bond dissociation enthalpies in kJ/mol, machine-learned potential, ±3 kJ/mol)

COC(=O)C(COc1ccccc1)N=O + chlorine, ClCl -> COC(=O)Cl + O=NC(Cl)COc1ccccc1; broken C-C in COC(=O)C(COc1ccccc1)N=O 253.5, Cl-Cl in chlorine, ClCl 242.0; formed C-Cl in COC(=O)Cl 359.7, C-Cl in O=NC(Cl)COc1ccccc1 220.0; ΔH 495.5 - 579.7 = -84.2 kJ/mol

c1ccc(CCCC2CCS2)cc1 + hydrogen peroxide, OO -> (2-hydroxyethyl)benzene, OCCc1ccccc1 + OCC1CCS1; broken C-C in c1ccc(CCCC2CCS2)cc1 369.2, O-O in hydrogen peroxide, OO 209.5; formed C-O in (2-hydroxyethyl)benzene, OCCc1ccccc1 400.5, C-O in OCC1CCS1 392.6; ΔH 578.7 - 793.1 = -214.4 kJ/mol